## Reaction enthalpies from bond strengths (computed, gas phase, 298.15 K, bond dissociation enthalpies in kJ/mol, machine-learned potential, ±2 kJ/mol)

CC(=O)c1cocc1C(C)C + bromine, BrBr -> CC(=O)Br + CC(C)c1cocc1Br; broken C-C in CC(=O)c1cocc1C(C)C 442, Br-Br in bromine, BrBr 192; formed C-Br in CC(=O)Br 290, C-Br in CC(C)c1cocc1Br 361; ΔH 634 - 651 = -17 kJ/mol